Computed electron affinities of radicals (gas phase, 298.15 K, ±1.9 kJ/mol)

radical: anion | electron affinity (kJ/mol)
N#CN1CCN([O])CC1: N#CN1CCN([O-])CC1 | 114.6
NC(=O)[CH]C=CCS: NC(=O)[CH-]C=CCS | 172.7
NC(=O)CC=CC[S]: NC(=O)CC=CC[S-] | 268.2
[NH]C(=O)CC=CCS: [NH-]C(=O)CC=CCS | 322.9